Dissociation curves, computed (gas phase, molecules kept rigid in the shapes that they have in contact, zero with the same shapes far apart, machine-learned potential, ±0.4 kJ/mol):

OC=O and C=CC=O, H···O:

distance (Å): energy (kJ/mol)
1.34: -10.6
1.54: -41.0
1.74: -47.3
1.94: -44.1
2.14: -37.7
2.44: -28.1
2.74: -20.4
3.24: -12.3
3.74: -7.8
4.74: -3.6
5.74: -1.9
7.74: -0.8

CC[C@@H](Br)C#N and c1ccsc1, Br···S:

3.77: -12.9
3.97: -22.1
4.17: -24.2
4.37: -23.0
4.57: -20.3
4.87: -15.9
5.17: -12.0
5.67: -7.4
6.17: -4.5
7.17: -1.9
8.17: -0.9
10.17: -0.2